Conformers of C#C[SiH2]OCc1ccc(F)cc1, calculated (gas phase, atoms numbered as in the SMILES, hydrogens last, from a machine-learned potential, ±0.4 kJ/mol):

conformer: shape, energy above the lowest (kJ/mol)
- 1: C2-Si3-O4-C5 49°; Si3-O4-C5-C6 57°; O4-C5-C6-C7 -107°, 0.0
- 2: C2-Si3-O4-C5 75°; Si3-O4-C5-C6 -60°; O4-C5-C6-C7 107°, 1.8
- 3: C2-Si3-O4-C5 -61°; Si3-O4-C5-C6 -177°; O4-C5-C6-C7 157°, 3.6
- 4: C2-Si3-O4-C5 166°; Si3-O4-C5-C6 58°; O4-C5-C6-C7 66°, 6.4